Computed positions (Å) and forces (eV/Å, ±0.009), distorted molecules. Atoms in the order of the SMILES, hydrogens last

N#CC[C@@H](F)CN

Energy above the relaxed shape: 0.61 eV

atom x y z Fx Fy Fz
N1 0.82 2.74 -1.10 0.90 5.23 0.69
C2 0.65 1.64 -1.26 -1.31 -5.80 -0.66
C3 0.35 0.20 -1.40 -1.94 1.44 1.05
C4 -0.79 -0.25 -0.42 -0.53 4.60 0.71
F5 -1.08 -1.51 -0.67 -0.44 -2.15 -0.43
C6 -0.42 -0.07 1.08 1.45 0.03 -2.32
N7 0.77 -0.93 1.27 1.16 3.35 2.63
H8 0.04 0.00 -2.39 -0.07 -0.23 -0.76
H9 1.18 -0.33 -1.11 1.95 -1.29 0.26
H10 -1.71 0.42 -0.57 1.05 -1.06 -0.17
H11 -1.28 -0.33 1.62 -0.94 -0.41 0.96
H12 -0.16 0.99 1.27 -0.09 -0.71 -0.15
H13 1.15 -0.70 2.24 -0.48 -0.63 -1.85
H14 0.52 -1.86 1.29 -0.73 -2.36 0.03

C#CCSC(=O)CC(C)(C)C

Energy above the relaxed shape: 0.38 eV

atom x y z Fx Fy Fz
C1 -0.95 3.34 2.42 1.20 0.03 -2.25
C2 -0.37 3.41 1.33 -1.53 -0.31 2.79
C3 0.32 3.47 0.06 0.32 0.61 0.26
S4 1.34 2.03 -0.27 0.00 0.30 0.06
C5 0.07 1.03 -0.96 0.36 -1.87 -0.17
O6 -1.07 1.37 -1.14 0.23 0.16 0.03
C7 0.63 -0.41 -1.25 -2.15 1.00 -0.03
C8 0.10 -1.50 -0.26 -1.10 1.65 -1.57
C9 -1.46 -1.64 -0.48 2.15 -1.79 1.16
C10 0.80 -2.78 -0.63 0.51 -0.01 0.09
C11 0.39 -1.07 1.15 0.17 -2.04 0.64
H12 -1.44 3.23 3.37 0.18 0.11 -0.37
H13 0.97 4.34 0.05 0.13 0.01 -0.05
H14 -0.37 3.57 -0.76 -0.31 -0.06 -0.25
H15 1.68 -0.37 -1.22 1.36 -0.01 -0.02
H16 0.29 -0.61 -2.28 0.18 -0.19 0.25
H17 -1.79 -2.46 0.18 -0.05 0.34 -0.30
H18 -1.65 -1.93 -1.49 -0.26 -0.10 -0.78
H19 -1.95 -0.76 -0.22 -0.73 1.26 0.23
H20 0.68 -3.05 -1.67 -0.47 -0.08 -0.39
H21 0.40 -3.55 0.00 0.04 -0.68 0.22
H22 1.89 -2.73 -0.51 -0.14 0.12 0.41
H23 -0.16 -0.20 1.46 -0.44 0.61 0.13
H24 1.45 -0.90 1.31 -0.06 -0.04 0.06
H25 0.06 -1.94 1.78 0.41 0.97 -0.14